**Tautomeric equilibria (computed, gas phase, 298.15 K, from a machine-learned potential, ±0.4 kcal/mol)**

tautomer A                  tautomer B              ΔH (A to B) (kcal/mol)  ΔG (A to B) (kcal/mol)
OC(O)=Cc1cc(C2CO2)on1       O=C(O)Cc1cc(C2CO2)on1   -12.9                   -13.8
O=C(O)C=C1C=C(C2CO2)ON1     O=C(O)Cc1cc(C2CO2)on1   -16.0                   -16.9
O=C(O)C=C1C=C(CCl)NO1       O=C(O)Cc1cc(CCl)no1     -18.8                   -19.5
OC(O)=Cc1cc(CCl)no1         O=C(O)Cc1cc(CCl)no1     -14.9                   -15.5
O=C(O)C=C1C=CNO1            O=C(O)Cc1ccno1          -18.8                   -19.5
OC(O)=Cc1ccno1              O=C(O)Cc1ccno1          -13.9                   -14.6
O=C(O)c1cc(=O)o[nH]1        O=C(O)c1cc(O)on1        0.0                     0.0
O=C1CC(C(=O)O)=NO1          O=C(O)c1cc(O)on1        3.9                     4.0
O=C(O)c1cc(=S)[nH]o1        O=C(O)c1cc(S)no1        -10.8                   -11.0
O=[N+]([O-])C1=NOC(=S)C1    O=[N+]([O-])c1cc(S)on1  -8.8                    -9.7
O=[N+]([O-])c1cc(=S)o[nH]1  O=[N+]([O-])c1cc(S)on1  -10.5                   -11.7
O=c1cc(CO)[nH]o1            OCc1cc(O)on1            0.4                     -0.1
O=C1CC(CO)=NO1              OCc1cc(O)on1            5.5                     5.2
O=C1CC(c2ccccc2)=NO1        Oc1cc(-c2ccccc2)no1     6.0                     6.1
O=c1cc(-c2ccccc2)[nH]o1     Oc1cc(-c2ccccc2)no1     1.0                     0.9
O=c1cc(C(F)(F)F)[nH]o1      Oc1cc(C(F)(F)F)no1      -1.0                    -1.1
O=C1CC(C(F)(F)F)=NO1        Oc1cc(C(F)(F)F)no1      4.1                     4.3
O=C1CC(Cc2ccccc2)=NO1       Oc1cc(Cc2ccccc2)no1     6.0                     6.1
O=c1cc(Cc2ccccc2)[nH]o1     Oc1cc(Cc2ccccc2)no1     0.9                     0.6
O=c1cc(O)o[nH]1             Oc1cc(O)on1             -2.7                    -2.7
O=c1cc(O)[nH]o1             Oc1cc(O)on1             -0.8                    -0.9
O=C1CC(=O)ON1               Oc1cc(O)on1             8.7                     8.9
O=C1CC(O)=NO1               Oc1cc(O)on1             6.6                     6.6
O=c1cco[nH]1                Oc1ccon1                -4.8                    -4.8